Heats of reaction, computed (gas phase, 298.15 K, ±3 kJ/mol)

reaction: type | reaction enthalpy (kJ/mol) | ΔG (kJ/mol) | log10 K
C=CC(=O)CB(O)O + ClCl (chlorine) → C=CC(=O)C(Cl)B(O)O + Cl (hydrogen chloride): chlorination of a saturated carbon | -96.9 | -94.1 | 16.5